## Interaction energies, computed (isolated molecules, molecules kept rigid in the shapes that they have in contact, zero with the same shapes far apart, ±0.1 kcal/mol)

### CCC(C)C and OC=O, C···H

distance (Å),interaction energy (kcal/mol)
2.07,-1.0
2.27,-2.4
2.47,-2.7
2.67,-2.5
2.87,-2.2
3.17,-1.6
3.47,-1.1
3.97,-0.6
4.47,-0.4
5.47,-0.1
6.47,0.0
8.47,0.0

### OCC#CBr and dimethyl ether, COC, H···O

distance (Å),interaction energy (kcal/mol)
1.44,-2.5
1.64,-7.5
1.84,-8.5
2.04,-8.0
2.24,-6.9
2.54,-5.2
2.84,-3.8
3.34,-2.3
3.84,-1.4
4.84,-0.6
5.84,-0.3
7.84,-0.1

### CO[C@@](C)(O)Br and ethane, CC, Br···C

distance (Å),interaction energy (kcal/mol)
3.59,-1.0
3.79,-2.4
3.99,-2.7
4.19,-2.5
4.39,-2.2
4.69,-1.6
4.99,-1.1
5.49,-0.6
5.99,-0.4
6.99,-0.1
7.99,-0.1
9.99,0.0

### chlorine, ClCl and chlorine, ClCl, Cl···Cl

distance (Å),interaction energy (kcal/mol)
2.88,-0.4
3.08,-1.4
3.28,-1.6
3.48,-1.5
3.68,-1.2
3.98,-0.9
4.28,-0.6
4.78,-0.4
5.28,-0.2
6.28,-0.1
7.28,0.0
9.28,0.0

### furan, c1ccoc1 and acrolein, C=CC=O, C···C

distance (Å),interaction energy (kcal/mol)
2.85,-1.4
3.05,-3.1
3.25,-3.5
3.45,-3.3
3.65,-2.9
3.95,-2.2
4.25,-1.6
4.75,-1.0
5.25,-0.6
6.25,-0.3
7.25,-0.1
9.25,0.0

### CC/C=C/CS and tetrahydrofuran, C1CCOC1, S···O

distance (Å),interaction energy (kcal/mol)
3.05,-2.8
3.25,-4.7
3.45,-5.1
3.65,-4.9
3.85,-4.4
4.15,-3.6
4.45,-2.9
4.95,-2.1
5.45,-1.5
6.45,-0.8
7.45,-0.4
9.45,-0.1